Calculated conformers (isolated molecules, atoms numbered as in the SMILES, hydrogens last, machine-learned potential, ±0.4 kJ/mol)

CC(=O)/C=N\OC(=O)C[Si](C)(C)C:

conformer: shape, relative energy (kJ/mol)
1: C1-C2-C4-N5 -10°; C4-N5-O6-C7 178°; N5-O6-C7-O8 178°; O6-C7-C9-Si10 -92°; C7-C9-Si10-C11 173°, 0.0
2: C1-C2-C4-N5 -70°; C4-N5-O6-C7 180°; N5-O6-C7-O8 -7°; O6-C7-C9-Si10 -92°; C7-C9-Si10-C11 -65°, 5.2
3: C1-C2-C4-N5 -72°; C4-N5-O6-C7 -173°; N5-O6-C7-O8 -1°; O6-C7-C9-Si10 -82°; C7-C9-Si10-C11 -49°, 5.5
4: C1-C2-C4-N5 68°; C4-N5-O6-C7 168°; N5-O6-C7-O8 -1°; O6-C7-C9-Si10 82°; C7-C9-Si10-C11 -69°, 5.5
5: C1-C2-C4-N5 67°; C4-N5-O6-C7 177°; N5-O6-C7-O8 0°; O6-C7-C9-Si10 -98°; C7-C9-Si10-C11 -62°, 5.6

O=C(O)C/C=[O+]/[O-]:

1: O1-C2-O3-H8 -1°; O1-C2-C4-C5 139°; C2-C4-C5-O6 -122°, 0.0
2: O1-C2-O3-H8 -1°; O1-C2-C4-C5 -152°; C2-C4-C5-O6 -120°, 0.8
3: O1-C2-O3-H8 1°; O1-C2-C4-C5 -86°; C2-C4-C5-O6 -119°, 2.2

O=C(O)C/C=[O+]\[O-]:

1: O1-C2-O3-H8 -179°; O1-C2-C4-C5 -122°; C2-C4-C5-O6 -76°; hydrogen bond O3-H···O7 1.62 Å, 0.0
2: O1-C2-O3-H8 3°; O1-C2-C4-C5 -39°; C2-C4-C5-O6 -61°, 14.8
3: O1-C2-O3-H8 5°; O1-C2-C4-C5 -150°; C2-C4-C5-O6 59°, 15.5
4: O1-C2-O3-H8 1°; O1-C2-C4-C5 92°; C2-C4-C5-O6 -179°, 20.0
5: O1-C2-O3-H8 -180°; O1-C2-C4-C5 0°; C2-C4-C5-O6 180°, 29.4

NCN1CCC(Cc2ccccc2)CC1:

1: H16-N1-C2-N3 -49°; N1-C2-N3-C4 -70°; C5-C6-C7-C8 -64°; C6-C7-C8-C9 101°; C2 on N3 equatorial; C7 on C6 equatorial, 0.0
2: H16-N1-C2-N3 -49°; N1-C2-N3-C4 -70°; C5-C6-C7-C8 -177°; C6-C7-C8-C9 75°; C2 on N3 equatorial; C7 on C6 equatorial, 0.0
3: H16-N1-C2-N3 172°; N1-C2-N3-C4 -68°; C5-C6-C7-C8 -175°; C6-C7-C8-C9 -103°; C2 on N3 equatorial; C7 on C6 equatorial, 2.2
4: H16-N1-C2-N3 172°; N1-C2-N3-C4 -68°; C5-C6-C7-C8 -62°; C6-C7-C8-C9 -75°; C2 on N3 equatorial; C7 on C6 equatorial, 2.5
5: H16-N1-C2-N3 173°; N1-C2-N3-C4 -67°; C5-C6-C7-C8 63°; C6-C7-C8-C9 -89°; C2 on N3 equatorial; C7 on C6 equatorial, 6.3